Reaction energies (calculated, gas phase, 298.15 K, from a machine-learned potential, ±4 kJ/mol)

reaction	type	reaction enthalpy (kJ/mol)	Gibbs energy of reaction (kJ/mol)	log10 K
O=C(NCO)c1ccccc1 = O=CNC(=O)c1ccccc1 + [H][H]	loss of hydrogen from the alcohol	45	8	-1.4
O=C(NCO)c1ccccc1 + O[N+](=O)[O-] = O=C(NCO)c1ccc([N+](=O)[O-])cc1 + O	nitration of the aromatic ring with nitric acid	-122	-116	20.3
COC(=O)c1c(Cl)cccc1NC(C)=O + ClCl = COC(=O)c1c(Cl)cccc1NC(=O)CCl + Cl	chlorination of a saturated carbon	-108	-103	18.1
COC(=O)c1c(Cl)cccc1NC(C)=O + ClCl = COC(=O)c1c(NC(C)=O)ccc(Cl)c1Cl + Cl	chlorination of the aromatic ring	-110	-108	19.0